## Isomers, calculated (gas phase, 298.15 K)

### C8H10FN3O3 (±0.7 kcal/mol)

isomer	relative enthalpy (kcal/mol)
COc1c(F)nc(N(C)C)nc1C(=O)O	0.0
C=C(N)c1nc(N(C)C(=O)OC)c(F)o1	15.7
CC(=O)c1cnnn1C(=O)CO[C@H](C)F	28.4
CC(C)(C)c1nc([N+](=O)[O-])nc(F)c1O	59.3

### C12H9NO2 (±0.7 kcal/mol)

isomer	relative enthalpy (kcal/mol)
O=C(O)c1ccc(-c2ccccc2)cn1	0.0
N#Cc1ccc(/C=C/C=C/C(=O)O)cc1	25.0
O=Cc1ncccc1Oc1ccccc1	37.1

### C15H24N4O3 (±0.3 kcal/mol)

isomer	relative enthalpy (kcal/mol)
O/N=C\[C@H]1C[N@]1C[C@H](Cc1cc[nH]n1)OCOC1CCCC1	0.0
O/N=C/[C@H]1C[N@]1C[C@@H](Cc1cc[nH]n1)OCOC1CCCC1	0.7
O/N=C/[C@H]1C[N@@]1C[C@H](Cc1cc[nH]n1)OCOC1CCCC1	2.3
O/N=C/[C@H]1C[N@@]1C[C@@H](Cc1cc[nH]n1)OCOC1CCCC1	2.6

### C11H18F3NO3 (±0.3 kcal/mol)

isomer	relative enthalpy (kcal/mol)
C[C@]1(OC(F)(F)F)C[C@H]2[C@H](CCO[C@H]2CCO)N1	0.0
C[C@]1(OC(F)(F)F)C[C@H]2[C@@H](CCO[C@@H]2CCO)N1	0.8
C[C@]1(OC(F)(F)F)C[C@H]2[C@@H](CCO[C@H]2CCO)N1	3.4
C[C@]1(OC(F)(F)F)C[C@H]2[C@@H](CCO)OCC[C@@H]2N1	6.5

### C12H19N3S (±0.3 kcal/mol)

isomer	relative enthalpy (kcal/mol)
c1[nH]nc2c1SCCC[C@H]1CCNCC[C@@H]21	0.0
c1[nH]nc2c1SCCC[C@H]1CCNCC[C@H]21	1.5

### C13H13FO (±0.2 kcal/mol)

isomer	relative enthalpy (kcal/mol)
O=C[C@H](/C=C/C1CC1)c1ccc(F)cc1	0.0
O=C[C@H](/C=C\C1CC1)c1ccc(F)cc1	2.1